Computed acidities of COc1ccc(O)nc1 (isolated molecules, 298.15 K, machine-learned potential, ±2 kJ/mol)

ion formed,atom,deprotonation enthalpy (kJ/mol)
COc1ccc([O-])nc1,O,1467.7